Tautomers, calculated (gas phase, 298.15 K, ±1.5 to 3 kJ/mol):

tautomer A: tautomer B; ΔH (A to B) (kJ/mol); ΔG (A to B) (kJ/mol); B at equilibrium (%)
O=C(OO)C1CCCC(CO)C1: OCC1CCCC(=C(O)OO)C1; 110; 105; <1
NC(=O)c1cccc2ncnc(NNB(O)O)c12: N=C(O)C1C=CC=C2NC=NC(N=NB(O)O)=C21; 267; 264; <1
NC(=O)c1cccc2ncnc(NNB(O)O)c12: NC(O)=c1cccc2c1=C(N=NB(O)O)N=CN2; 266; 265; <1
NC(=O)c1cccc2ncnc(NNB(O)O)c12: N=C(O)c1cccc2[nH]cnc(=NNB(O)O)c12; 44; 44; <1
NC(=O)c1cccc2ncnc(NNB(O)O)c12: NC(=O)C1C=CC=C2NC=NC(N=NB(O)O)=C21; 216; 212; <1
CC(=O)c1nc(C2CC2)cc([N+](=O)[O-])n1: C=C(O)c1nc(C2CC2)cc([N+](=O)[O-])n1; 24; 27; <1
CCC(=O)OCC#N: CC=C(O)OCC#N; 109; 108; <1